Geometry and vibrations (computed, gas phase, Å, at the energy minimum)

N#CC[C@@H](Br)Cc1ccc(N)cc1, C10H11BrN2:

24
C10H11BrN2
N -0.0775 1.5932 3.6085
H 2.6318 -0.3592 0.6168
C 1.9704 -0.2700 1.4749
C 0.3451 -1.0508 -1.1802
C -1.5385 0.1313 -2.1244
H -2.8620 1.0202 -0.6859
H 2.5422 1.7779 1.8514
H -0.0328 -0.8709 -3.2837
H 1.2400 -1.6427 -1.3303
H -1.5799 0.2545 1.2661
N -2.2306 0.6172 -3.2336
H -2.1117 0.0722 -4.0707
C -1.2342 0.0044 0.2709
C 0.7504 -1.1682 1.3067
C -0.3731 -0.6216 -2.2868
H 1.0964 -2.1954 1.1936
Br 3.0380 -0.8957 2.9858
C 0.6947 1.4316 2.7636
C -1.9609 0.4382 -0.8300
H -3.2008 0.8197 -3.0622
C -0.0692 -0.7456 0.1165
H 1.1751 1.5779 0.7493
C 1.6353 1.2058 1.6666
H 0.1515 -1.1237 2.2172

Harmonic vibrations (cm^-1): 34, 54, 61, 77, 126, 178, 180, 281, 282, 303, 344, 374, 400, 410, 418, 492, 523, 611, 623, 648, 654, 733, 793, 833, 839, 860, 867, 913, 938, 961, 978, 1022, 1034, 1092, 1118, 1145, 1176, 1202, 1213, 1236, 1264, 1309, 1330, 1340, 1353, 1363, 1388, 1465, 1473, 1493, 1560, 1632, 1658, 1676, 2299, 3058, 3060, 3103, 3118, 3122, 3162, 3170, 3181, 3186, 3571, 3674
Zero-point energy: 120.1 kcal/mol
Entropy at 298.15 K (vibrations below 60 cm^-1 counted as 60): 479.5 J/(mol K)
Rotational constants (GHz): 1.333, 0.271, 0.239

N#CC[C@@H](Br)c1ccc(F)cc1, C9H7BrFN:

19
C9H7BrFN
C 0.1757 -2.3438 0.6516
C -0.8932 -1.2502 0.6739
C 0.6788 0.7147 0.8327
Br -1.5843 -1.1571 2.5071
N 1.0156 -2.7068 -1.8032
C 0.5179 2.5169 -0.7168
C 1.1484 1.9345 0.3705
C -1.0153 0.7035 -0.8732
C -0.5582 1.9273 -1.3502
H 1.1495 0.2589 1.6936
H -1.8540 0.2234 -1.3590
H 1.9846 2.4344 0.8358
H -1.7479 -1.5592 0.0791
C 0.6607 -2.5527 -0.7141
H 1.0136 -2.0660 1.2893
H -1.0204 2.4165 -2.1943
F 0.9683 3.6963 -1.1657
C -0.4036 0.0875 0.2142
H -0.2361 -3.2781 1.0288

Harmonic vibrations (cm^-1): 26, 46, 90, 117, 161, 197, 229, 310, 370, 396, 414, 421, 488, 526, 543, 643, 699, 738, 760, 828, 849, 856, 940, 957, 967, 977, 1034, 1061, 1117, 1179, 1199, 1212, 1237, 1274, 1320, 1325, 1338, 1382, 1455, 1475, 1555, 1645, 1660, 2299, 3077, 3118, 3133, 3184, 3187, 3218, 3220
Zero-point energy: 86.4 kcal/mol
Entropy at 298.15 K (vibrations below 60 cm^-1 counted as 60): 445.4 J/(mol K)
Rotational constants (GHz): 0.932, 0.418, 0.324

N#CCC[C@@H](Br)C(F)F, C5H6BrF2N:

15
C5H6BrF2N
H -0.1628 -1.4973 0.7355
H 1.3400 1.7277 1.9545
F 1.3082 -0.2127 2.3904
C 0.0059 -0.7756 -0.0614
C -0.9388 0.0445 -2.1962
C 1.3023 0.7630 1.4532
N -0.7699 0.8225 -3.0344
C -1.1090 -0.9080 -1.0985
H 0.9655 -1.0068 -0.5260
H 0.1942 1.3745 -0.2475
H -2.0809 -0.7311 -0.6396
Br -1.4849 1.0842 1.5378
C 0.1114 0.6167 0.5292
H -1.1145 -1.9152 -1.5111
F 2.4334 0.6137 0.7141

Harmonic vibrations (cm^-1): 37, 80, 82, 161, 179, 202, 279, 320, 365, 377, 532, 575, 655, 728, 835, 855, 967, 1018, 1053, 1096, 1126, 1178, 1195, 1244, 1278, 1338, 1370, 1388, 1410, 1429, 1480, 1488, 2298, 3064, 3075, 3108, 3121, 3123, 3129
Zero-point energy: 67.5 kcal/mol
Entropy at 298.15 K (vibrations below 60 cm^-1 counted as 60): 415.5 J/(mol K)
Rotational constants (GHz): 1.165, 0.885, 0.593

N#CCC[C@@H](Br)CCO, C6H10BrNO:

19
C6H10BrNO
C 1.8853 0.1660 -1.7536
N 3.6481 -0.2609 0.1354
C -1.3725 -0.4030 0.3136
H -2.8481 -0.4336 1.8609
C -1.9100 0.0822 1.6410
H 1.8286 1.2367 -1.9453
H 2.2268 -0.3190 -2.6669
H -2.1210 -0.2475 -0.4652
C -0.0621 0.2431 -0.0930
H 0.5917 -1.4516 -1.1787
C 0.5135 -0.3754 -1.3519
H -0.1781 -0.2246 -2.1816
C 2.8841 -0.0637 -0.7095
H -2.1058 1.1555 1.5975
H 0.6494 0.2047 0.7284
O -0.9283 -0.2143 2.6242
Br -0.3404 2.1672 -0.3916
H -1.1714 0.2167 3.4440
H -1.1898 -1.4786 0.3921

Harmonic vibrations (cm^-1): 36, 48, 71, 138, 177, 190, 230, 243, 324, 354, 369, 409, 522, 550, 586, 810, 847, 878, 934, 1005, 1020, 1072, 1093, 1109, 1133, 1178, 1196, 1241, 1271, 1282, 1326, 1336, 1372, 1393, 1417, 1457, 1465, 1479, 1482, 1529, 2298, 3022, 3031, 3040, 3069, 3072, 3089, 3093, 3120, 3125, 3866
Zero-point energy: 97.8 kcal/mol
Entropy at 298.15 K (vibrations below 60 cm^-1 counted as 60): 435.3 J/(mol K)
Rotational constants (GHz): 1.221, 0.782, 0.593

N#CCC[C@@H](Br)Oc1ccccc1, C10H10BrNO:

23
C10H10BrNO
H -0.3867 -1.5207 0.7619
C 1.3008 -2.5553 -0.0937
H -2.8568 2.0807 -0.2541
C 0.9456 -0.1971 -0.2815
C 2.8932 -1.1784 -1.2634
C -1.9375 1.7457 1.6837
C -1.0512 1.0018 -0.5456
C -2.4393 0.3949 1.9382
H -2.5924 2.4617 2.1771
C 2.4834 -2.4295 -0.8152
H 3.0841 -3.3026 -1.0244
Br -0.9633 1.4821 -2.4612
H 2.4113 0.9294 -1.3454
O 0.2134 0.9473 0.0100
C 2.1212 -0.0520 -1.0006
C -1.8606 2.0472 0.1824
H -1.5318 0.0255 -0.5530
H -1.3941 3.0207 0.0417
H -0.9487 1.8260 2.1313
H 0.9838 -3.5240 0.2649
C 0.5238 -1.4359 0.1833
N -2.8098 -0.6901 2.0877
H 3.8113 -1.0772 -1.8242

Harmonic vibrations (cm^-1): 35, 39, 47, 80, 112, 158, 195, 221, 293, 354, 372, 391, 419, 427, 522, 562, 616, 622, 690, 707, 771, 809, 844, 848, 878, 930, 987, 990, 1006, 1018, 1021, 1044, 1095, 1098, 1146, 1173, 1186, 1208, 1241, 1249, 1291, 1319, 1350, 1359, 1369, 1418, 1476, 1485, 1490, 1530, 1642, 1646, 2296, 3078, 3080, 3103, 3127, 3140, 3183, 3190, 3200, 3210, 3216
Zero-point energy: 112.4 kcal/mol
Entropy at 298.15 K (vibrations below 60 cm^-1 counted as 60): 473.5 J/(mol K)
Rotational constants (GHz): 0.658, 0.481, 0.314